Effects of one substituent, computed (gas phase, 298.15 K, ±2 kJ/mol):

Bond dissociation enthalpy

substituent	molecule	product	bond dissociation enthalpy (kJ/mol)
4-chlorophenyl	COCCC(O)(OC)c1ccc(Cl)cc1	COC[CH]C(O)(OC)c1ccc(Cl)cc1 + [H]	426.2
dimethylamino	COCCC(O)(OC)N(C)C	COC[CH]C(O)(OC)N(C)C + [H]	427.2
chloromethyl	COCCC(O)(CCl)OC	COC[CH]C(O)(CCl)OC + [H]	429.4
4-cyanophenyl	COCCC(O)(OC)c1ccc(C#N)cc1	COC[CH]C(O)(OC)c1ccc(C#N)cc1 + [H]	429.9
cyano	COCCC(O)(C#N)OC	COC[CH]C(O)(C#N)OC + [H]	432.9

substituent	molecule	product	bond dissociation enthalpy (kJ/mol)
methoxy	CON1CC(Br)CC1=O	CON1[CH]C(Br)CC1=O + [H]	373.9
vinyl	C=CN1CC(Br)CC1=O	C=CN1[CH]C(Br)CC1=O + [H]	375.2
acetoxy	CC(=O)ON1CC(Br)CC1=O	CC(=O)ON1[CH]C(Br)CC1=O + [H]	382.7
formyl	O=CN1CC(Br)CC1=O	O=CN1[CH]C(Br)CC1=O + [H]	383.0
carboxy	O=C(O)N1CC(Br)CC1=O	O=C(O)N1[CH]C(Br)CC1=O + [H]	386.6

Deprotonation enthalpy

substituent	molecule	product	deprotonation enthalpy (kJ/mol)
nitro	CS(=O)(=O)CC(O)C[N+](=O)[O-]	CS(=O)(=O)CC(O)[CH-][N+](=O)[O-]	1399.1
formyl	CS(=O)(=O)CC(O)CC=O	CS(=O)(=O)CC(O)[CH-]C=O	1429.2
acetyl	CC(=O)CC(O)CS(C)(=O)=O	CC(=O)[CH-]C(O)CS(C)(=O)=O	1446.4
methoxycarbonyl	COC(=O)CC(O)CS(C)(=O)=O	COC(=O)[CH-]C(O)CS(C)(=O)=O	1469.5
carbamoyl	CS(=O)(=O)CC(O)CC(N)=O	CS(=O)(=O)CC(O)[CH-]C(N)=O	1484.1